# Reaction energies, calculated (isolated molecules, 298.15 K, ±0.8 kcal/mol)

reaction	heat of reaction (kcal/mol)
CC(=O)NC=C(C)C(F)F + BrBr (bromine) -> CC(=O)NC(Br)C(C)(Br)C(F)F	-23.7
CC(=O)NC=C(C)C(F)F + C=CC=C (1,3-butadiene) -> CC(=O)NC1CC=CCC1(C)C(F)F	-37.9
CC(=O)NC=C(C)C(F)F + [H][H] (hydrogen) -> CC(=O)NCC(C)C(F)F	-25.5
CC(=O)NC=C(C)P(C)C + O (water) -> CC(=O)NCC(C)(O)P(C)C	-6.7
CC(=O)NC=C(C)P(C)C + Br (hydrogen bromide) -> CC(=O)NCC(C)(Br)P(C)C	-12.5
CC(=O)NC=C(C)P(C)C + O (water) -> CC(=O)NC(O)C(C)P(C)C	-10.3
CC(=O)NC=C(C)P(C)C + C (methane) -> CC (ethane) + CC(=O)NC=CP(C)C	5.5
CC(=O)OC(C)=CCc1ccccc1 + ClCl (chlorine) -> CC(=O)OC(C)=CCc1ccccc1Cl + Cl (hydrogen chloride)	-29.6
CC(=O)OC(C)=CCc1ccccc1 + [H][H] (hydrogen) -> CC(=O)OC(C)CCc1ccccc1	-29.5
CC(=O)OC(C)=CCc1ccccc1 + Cl (hydrogen chloride) -> CC(=O)OC(C)C(Cl)Cc1ccccc1	-15.3
CC(=O)OC(C)=CCc1ccccc1 + ClCl (chlorine) -> CC(=O)OC(C)=CCc1ccc(Cl)cc1 + Cl (hydrogen chloride)	-29.7
CC(=O)OC=C(C)c1ccc(Cl)cc1 + O (water) -> CC(=O)OCC(C)(O)c1ccc(Cl)cc1	-10.2
CC(=O)OC=C(C)c1ccc(Cl)cc1 + Br (hydrogen bromide) -> CC(=O)OCC(C)(Br)c1ccc(Cl)cc1	-13.7
CC(=O)OC=C(C)c1ccc(Cl)cc1 + C=CC=C (1,3-butadiene) -> CC(=O)OC1CC=CCC1(C)c1ccc(Cl)cc1	-38.2
CC(=O)OC=C(C)c1ccc(Cl)cc1 + ClCl (chlorine) -> CC(=O)OC=C(C)c1ccc(Cl)c(Cl)c1 + Cl (hydrogen chloride)	-27.4